**Bonds broken and formed (computed, gas phase, 298.15 K, bond dissociation enthalpies in kJ/mol, machine-learned potential, ±2 kJ/mol)**

CCCOCOC(C)=O + hydrogen fluoride, F -> fluoromethane, CF + CCOCOC(C)=O; broken C-C in CCCOCOC(C)=O 378.0, F-H in hydrogen fluoride, F 570.3; formed C-F in fluoromethane, CF 461.5, C-H in CCOCOC(C)=O 430.7; ΔH 948.3 - 892.2 = 56.1 kJ/mol